Calculated geometry (gas phase, Å, at the energy minimum)

**O=C(Nc1cnn[nH]1)c1ccccc1, C9H8N4O**

22
O=C(Nc1cnn[nH]1)c1ccccc1
C -0.0454 -0.4854 -0.9733
N 0.5931 -0.2937 3.3659
H -0.1688 1.4379 0.6863
N 0.0243 0.5929 1.1926
C -1.1010 0.4758 -2.9178
O 0.5815 -1.5960 1.0350
H -1.7732 1.2009 -3.3534
C -0.8990 0.4597 -1.5428
H 1.2327 -2.1579 -1.3238
N 0.3846 1.3856 4.6606
C 0.0813 1.7960 3.3995
H -0.2060 2.8076 3.1798
C -0.4487 -0.4474 -3.7272
H 0.8979 -2.1188 -3.7878
H 0.7868 -1.2396 3.0781
C 0.3957 -1.3971 -3.1600
H -1.4434 1.1610 -0.9241
C 0.5914 -1.4219 -1.7864
N 0.6932 0.1232 4.6419
C 0.2146 0.7162 2.5614
C 0.2134 -0.5667 0.4918
H -0.6051 -0.4322 -4.7963

Rotational constants (GHz): 2.571, 0.322, 0.289

**CC(=O)[C@@H]1CCC(=O)O1, C6H8O3**

17
CC(=O)[C@@H]1CCC(=O)O1
C -0.6347 1.1369 -0.2406
H -0.5003 2.2064 -0.1155
O 1.4410 0.9578 2.0731
H 1.5243 0.9540 -0.4744
O -0.7117 -1.5388 -2.5497
H -0.4086 -1.5205 1.6828
O 0.5366 -0.8212 -0.8346
C 0.6883 0.3814 -0.0712
C -1.0549 0.7046 -1.6361
H -0.6134 1.3391 -2.4058
C -0.4425 -0.6737 -1.7741
H -1.3561 0.7895 0.5000
C 0.6332 -1.2880 1.9036
H -2.1255 0.6569 -1.8056
H 1.2325 -2.0383 1.3901
H 0.8113 -1.3214 2.9732
C 0.9805 0.0754 1.3848

Rotational constants (GHz): 3.451, 1.137, 0.944

**COC(Cc1ccc(C)cc1)(NC(C)=O)OC, C13H19NO3**

36
COC(Cc1ccc(C)cc1)(NC(C)=O)OC
O -1.2332 1.5182 -2.2068
H -2.8593 -0.7036 4.7148
H 1.2649 0.6352 -3.8870
H -3.3080 0.4588 2.0206
N 0.1261 -0.2316 -1.7094
H -2.6721 -0.9067 -1.4999
H 1.5337 -0.4703 1.9306
C 0.7997 1.3902 0.0470
H 2.6943 -0.1478 -3.1727
H -2.0941 -2.2414 4.3275
C -2.2454 0.2500 2.0047
O 1.8363 1.3692 -2.0334
H 0.2567 2.2276 -0.3824
C -1.4310 0.9176 1.0982
C 0.4737 -0.2561 1.9445
C 2.1621 0.7969 -3.2908
H 0.1730 -1.2245 -1.5628
H 0.0918 -1.6406 3.5349
H 2.8030 1.5173 -3.7892
H -2.8270 -0.2551 -3.1366
H -3.5236 -1.7123 3.4382
C -2.5951 -1.3762 3.8978
C -2.1344 -0.6895 -2.4233
C 1.2261 0.5081 -1.1300
O 2.0844 -0.5493 -0.7528
C -1.7150 -0.6809 2.8977
H 3.3041 0.3275 0.6930
C 3.3617 -0.1544 -0.2844
C -0.0573 0.6743 1.0526
H 3.8487 0.5230 -0.9843
H 3.9411 -1.0680 -0.1945
H -1.8617 1.6338 0.4100
H 1.7052 1.7866 0.5059
H -1.7313 -1.6215 -2.8150
C -0.3437 -0.9224 2.8516
C -1.0543 0.3182 -2.1145

Rotational constants (GHz): 0.758, 0.330, 0.264

**Sc1cccc2ccc(Br)cc12, C10H7BrS**

19
Sc1cccc2ccc(Br)cc12
C -0.4414 0.1831 -0.1125
C 0.6204 1.8071 -1.5416
C -1.5872 -0.3750 0.5320
Br 0.5102 3.2981 -2.6950
C 0.9188 -1.5715 0.9369
C 1.8855 1.2323 -1.3103
H 2.9345 -0.3284 -0.3140
H -2.9573 1.5343 0.6359
H 2.7619 1.6554 -1.7775
H -0.1288 -2.9783 2.1467
C 1.9735 0.1337 -0.4971
C -0.5189 1.3095 -0.9681
H -2.3329 -1.8938 1.8133
S -3.2187 0.2700 0.2802
C 0.8240 -0.4214 0.1161
H 1.8906 -2.0207 1.0928
C -0.2003 -2.1015 1.5194
C -1.4573 -1.4909 1.3247
H -1.4769 1.7579 -1.1819

Rotational constants (GHz): 1.096, 0.347, 0.264

**COC[C@@H]1CC[C@H]1C(=O)O, C7H12O3**

22
COC[C@@H]1CC[C@H]1C(=O)O
H -1.1002 0.6030 1.0985
H -0.0934 -0.6287 -1.4991
H -0.0447 -1.7408 0.9379
C -0.0996 0.2032 -0.7927
C -1.8431 -1.2895 0.4899
C 2.7272 -0.7776 1.2987
C 1.2545 0.3493 -0.1579
H 2.0409 0.4816 -0.9093
H -2.6887 0.3535 -1.4973
C -1.3162 0.0829 0.1609
C -2.1193 0.9693 -0.8049
H 2.7433 0.0674 1.9912
O -2.9921 -1.6116 0.3535
O 1.5016 -0.8276 0.5960
C -0.7775 1.4458 -1.4094
H 3.5651 -0.6863 0.6041
H -2.7749 1.7182 -0.3710
H -0.4262 2.3590 -0.9280
H 2.8196 -1.7044 1.8560
H -0.7169 1.5649 -2.4878
O -0.9274 -2.1523 0.9617
H 1.2680 1.2205 0.5092

Rotational constants (GHz): 1.790, 1.048, 0.696